Computed enthalpies of homolysis of O=Cc1cccc(C(=O)NCO)c1 (gas phase, 298.15 K, ±0.6 kcal/mol):

{"bond": "C-H", "radicals_formed": "O=Cc1[c]ccc(C(=O)NCO)c1 + hydrogen atom ([H])", "enthalpy_of_homolysis_kcal_per_mol": 113.6}
{"bond": "C-H", "radicals_formed": "O=Cc1c[c]cc(C(=O)NCO)c1 + hydrogen atom ([H])", "enthalpy_of_homolysis_kcal_per_mol": 113.3}
{"bond": "C-H", "radicals_formed": "O=Cc1[c]c(C(=O)NCO)ccc1 + hydrogen atom ([H])", "enthalpy_of_homolysis_kcal_per_mol": 113.3}
{"bond": "C-H", "radicals_formed": "O=Cc1cc[c]c(C(=O)NCO)c1 + hydrogen atom ([H])", "enthalpy_of_homolysis_kcal_per_mol": 111.7}
{"bond": "O-H", "radicals_formed": "[O]CNC(=O)c1cccc(C=O)c1 + hydrogen atom ([H])", "enthalpy_of_homolysis_kcal_per_mol": 108.0}
{"bond": "N-H", "radicals_formed": "O=Cc1cccc(C(=O)[N]CO)c1 + hydrogen atom ([H])", "enthalpy_of_homolysis_kcal_per_mol": 107.8}
{"bond": "C-C", "radicals_formed": "O=Cc1c[c]ccc1 + O=[C]NCO", "enthalpy_of_homolysis_kcal_per_mol": 102.8}
{"bond": "C-C", "radicals_formed": "formyl radical ([CH]=O) + O=C(NCO)c1c[c]ccc1", "enthalpy_of_homolysis_kcal_per_mol": 99.1}
{"bond": "C-N", "radicals_formed": "O=[C]c1cccc(C=O)c1 + [NH]CO", "enthalpy_of_homolysis_kcal_per_mol": 98.3}
{"bond": "C-N", "radicals_formed": "[NH]C(=O)c1cccc(C=O)c1 + [CH2]O", "enthalpy_of_homolysis_kcal_per_mol": 97.3}
{"bond": "C-O", "radicals_formed": "[CH2]NC(=O)c1cccc(C=O)c1 + hydroxyl radical ([OH])", "enthalpy_of_homolysis_kcal_per_mol": 92.5}
{"bond": "C-H", "radicals_formed": "O=Cc1cccc(C(=O)N[CH]O)c1 + hydrogen atom ([H])", "enthalpy_of_homolysis_kcal_per_mol": 91.7}
{"bond": "C-H", "radicals_formed": "O=[C]c1cccc(C(=O)NCO)c1 + hydrogen atom ([H])", "enthalpy_of_homolysis_kcal_per_mol": 91.3}